Calculated tautomers (gas phase, 298.15 K, ±1.5 kJ/mol):

tautomer A: tautomer B; ΔH (A to B) (kJ/mol); ΔG (A to B) (kJ/mol)
- C=CC1=NOC(=O)C1: C=Cc1cc(O)on1; 26.7; 26.4
- C=Cc1cc(=O)o[nH]1: C=Cc1cc(O)on1; 0.9; 0.2
- C=C(O)Oc1cccnc1C1CC1: CC(=O)Oc1cccnc1C1CC1; -100.6; -102.9